**Electron affinities of radicals, calculated (gas phase, 298.15 K, ±0.5 kcal/mol)**

| radical | anion | electron affinity (kcal/mol) |
| --- | --- | --- |
| CSC1=CC=C(C2CC2)[N]1 | CSc1ccc(C2CC2)[n-]1 | 45.4 |
| [CH2]S(=O)(=O)c1ccc(O)[nH]1 | [CH2-]S(=O)(=O)c1ccc(O)[nH]1 | 51.4 |
| CSC1=CC=C(CO)[N]1 | CSc1ccc(CO)[n-]1 | 56.0 |
| CSc1ccc(C[O])[nH]1 | CSc1ccc(C[O-])[nH]1 | 57.9 |
| CS(=O)(=O)c1ccc([O])[nH]1 | CS(=O)(=O)c1ccc([O-])[nH]1 | 58.5 |
| CS(=O)(=O)C1=CC=C(O)[N]1 | CS(=O)(=O)c1ccc(O)[n-]1 | 66.2 |
| CSC1=CC=C(C#N)[N]1 | CSc1ccc(C#N)[n-]1 | 66.3 |